Calculated positions (Å) and forces (eV/Å, ±0.009), distorted molecules. Atoms in the order of the SMILES, hydrogens last

O=Cc1ccc(OO)cc1:

Energy above the relaxed shape: 8.593 eV

atom x y z Fx Fy Fz
O1 -2.451 -2.813 -0.764 4.069 3.516 5.049
C2 -1.748 -2.223 0.278 -3.867 -2.645 -4.332
C3 -0.846 -1.012 0.147 -1.370 -2.953 -1.672
C4 -0.607 -0.450 -1.238 7.117 2.196 18.625
C5 0.257 0.546 -0.887 2.205 2.479 -9.465
C6 1.005 0.970 0.160 -0.921 1.515 0.221
O7 1.795 2.152 0.098 -1.743 -5.235 7.804
O8 1.997 2.475 -1.111 10.195 -30.292 -9.678
C9 0.657 0.397 1.347 5.906 3.666 2.561
C10 -0.138 -0.636 1.327 -4.167 -2.713 -0.488
H11 -2.015 -2.731 1.252 0.798 0.889 -0.709
H12 -1.119 -0.690 -1.904 -7.344 -3.400 -10.999
H13 0.604 0.973 -1.949 -0.481 0.146 2.464
H14 1.816 3.152 -1.033 -8.740 34.065 1.857
H15 1.340 0.711 2.225 -1.744 -0.600 -0.992
H16 -0.468 -1.013 2.288 0.089 -0.634 -0.247

COOc1ccc(O)o1:

Energy above the relaxed shape: 0.288 eV

atom x y z Fx Fy Fz
C1 -0.080 1.429 -2.543 -0.542 1.348 1.324
O2 0.886 0.877 -1.676 -0.007 0.020 -0.382
O3 0.340 -0.544 -1.403 0.371 0.047 0.277
C4 0.328 -0.673 -0.097 -0.944 -0.120 0.077
C5 1.118 -1.280 0.821 3.615 -1.229 -2.068
C6 0.551 -1.175 2.077 -1.554 1.002 1.767
C7 -0.591 -0.444 1.880 -0.788 -0.218 -0.550
O8 -1.573 -0.071 2.739 -0.089 0.476 -1.370
O9 -0.805 -0.169 0.549 0.580 -0.075 1.241
H10 -0.220 0.857 -3.424 0.023 -0.610 -0.865
H11 0.270 2.449 -2.787 0.084 -0.551 0.053
H12 -1.046 1.549 -2.010 0.405 -0.176 -0.304
H13 2.147 -1.737 0.570 -2.043 0.784 0.413
H14 0.867 -1.476 3.066 0.207 -0.132 -0.398
H15 -2.224 0.431 2.191 0.684 -0.566 0.786

FC(F)(F)OCSSCc1cccs1:

Energy above the relaxed shape: 0.254 eV

atom x y z Fx Fy Fz
F1 2.599 -0.596 1.121 0.286 1.147 -0.063
C2 2.484 -1.880 0.879 -1.359 -0.217 -0.189
F3 1.963 -2.393 2.003 0.043 -0.456 0.001
F4 3.656 -2.388 0.662 0.775 -0.432 -0.040
O5 1.708 -2.138 -0.205 0.679 -0.101 -0.056
C6 0.390 -1.660 -0.120 -1.632 -0.646 1.130
S7 -0.477 -1.715 -1.690 0.635 0.188 -0.049
S8 0.390 -0.134 -2.656 -0.470 0.042 0.060
C9 -0.830 1.215 -2.264 0.209 -0.467 0.216
C10 -0.938 1.465 -0.790 0.630 0.018 -1.195
C11 -1.886 1.010 0.037 -2.096 -0.959 1.795
C12 -1.648 1.298 1.460 0.413 -0.060 -2.707
C13 -0.461 1.955 1.573 -0.374 -0.216 0.900
S14 0.326 2.209 0.092 0.510 0.421 -0.131
H15 -0.220 -2.320 0.552 0.514 0.303 -0.560
H16 0.324 -0.671 0.316 0.265 0.303 -0.163
H17 -1.789 0.904 -2.703 0.310 0.302 0.264
H18 -0.416 2.065 -2.800 -0.136 0.127 -0.078
H19 -2.769 0.429 -0.300 0.721 0.569 0.156
H20 -2.329 1.031 2.227 -0.253 -0.106 0.618
H21 -0.037 2.270 2.504 0.331 0.243 0.088

C[C@@H](OO)c1ccco1:

Energy above the relaxed shape: 0.172 eV

atom x y z Fx Fy Fz
C1 -0.415 2.022 0.936 -0.015 0.012 -0.022
C2 -0.918 0.657 0.511 0.003 -0.006 0.018
O3 -1.836 0.923 -0.555 0.005 0.002 -0.004
O4 -2.542 -0.307 -0.828 -0.026 0.010 0.018
C5 0.170 -0.260 0.080 -0.073 -0.018 0.044
C6 0.405 -1.579 0.303 -1.523 -1.672 1.509
C7 1.605 -1.905 -0.410 -0.020 -0.049 0.027
C8 1.999 -0.758 -1.013 0.006 -0.018 0.003
O9 1.141 0.256 -0.729 -0.023 -0.006 0.019
H10 0.266 1.913 1.776 0.014 0.002 0.013
H11 -1.253 2.648 1.233 0.008 -0.006 -0.004
H12 0.117 2.500 0.117 -0.007 0.003 0.007
H13 -1.468 0.171 1.318 -0.001 -0.002 -0.006
H14 -1.999 -0.682 -1.531 0.021 -0.011 -0.017
H15 -0.267 -2.298 0.960 1.633 1.772 -1.608
H16 2.101 -2.857 -0.463 0.002 -0.004 -0.002
H17 2.829 -0.505 -1.646 -0.004 -0.008 0.004

C=C[C@@H](N/C=C\CF)OC(F)(F)F:

Energy above the relaxed shape: 1.029 eV

atom x y z Fx Fy Fz
C1 -0.412 1.346 -2.935 -0.050 -0.399 -0.204
C2 -0.157 0.323 -2.126 -0.286 -3.714 -1.354
C3 0.250 0.499 -0.702 0.032 -0.457 -0.012
N4 -0.593 -0.227 0.165 -0.004 0.064 0.052
C5 -0.462 -0.058 1.537 0.012 0.024 0.001
C6 -1.025 -0.849 2.458 0.004 0.001 -0.022
C7 -1.878 -2.020 2.108 -0.001 -0.003 -0.009
F8 -1.258 -2.826 1.139 -0.006 0.010 0.015
O9 1.637 0.001 -0.566 -0.007 0.033 0.005
C10 2.574 0.936 -0.417 -0.011 -0.008 -0.017
F11 3.757 0.353 -0.352 0.007 -0.002 -0.003
F12 2.595 1.822 -1.423 -0.003 -0.004 0.005
F13 2.406 1.659 0.705 -0.004 0.014 0.013
H14 -0.328 2.367 -2.591 0.025 -0.004 0.069
H15 -0.708 1.188 -3.961 0.003 0.030 0.017
H16 -0.247 -1.008 -2.578 0.308 4.426 1.546
H17 0.252 1.550 -0.418 -0.022 0.027 -0.060
H18 -0.801 -1.169 -0.129 0.005 -0.024 -0.053
H19 0.135 0.794 1.834 -0.006 -0.011 0.010
H20 -0.861 -0.623 3.500 0.002 0.002 0.007
H21 -2.065 -2.650 2.974 0.000 -0.002 -0.005
H22 -2.832 -1.715 1.674 0.005 -0.002 0.001

CC(=O)N/N=C/C=C/F:

Energy above the relaxed shape: 1.148 eV

atom x y z Fx Fy Fz
C1 -1.368 0.723 -2.386 -0.006 0.002 0.008
C2 -2.071 0.784 -1.061 0.503 -0.127 -0.161
O3 -3.223 1.134 -0.913 0.068 -0.037 0.073
N4 -1.332 0.413 0.038 1.702 -0.692 1.307
N5 0.031 -0.020 0.074 -8.465 4.391 -14.260
C6 0.545 -0.299 1.041 5.507 -3.216 12.159
C7 1.922 -0.734 1.023 0.780 -0.300 0.525
C8 2.551 -1.066 2.148 -0.020 0.018 -0.129
F9 3.824 -1.470 2.141 -0.027 0.009 0.021
H10 -1.018 -0.287 -2.585 -0.005 -0.023 0.006
H11 -0.495 1.372 -2.383 0.005 0.018 0.013
H12 -2.071 1.038 -3.150 0.027 -0.007 -0.009
H13 -1.802 0.453 0.934 -0.149 0.054 -0.038
H14 0.022 -0.250 1.998 0.108 -0.097 0.525
H15 2.433 -0.784 0.073 -0.030 0.010 -0.025
H16 2.123 -1.046 3.140 0.003 -0.001 -0.015